Ladder of single atoms of O and Si, Si8O9, computed

Start (Å):
O (-0.04, -0.00, 0.07); Si (-0.01, 1.54, -0.03); O (0.01, 3.17, 0.05); Si (0.09, 4.64, 0.03); O (-0.01, 6.30, 0.03); Si (-0.04, 7.91, 0.08); O (0.06, 9.36, 0.01); Si (3.27, 0.07, -0.01); O (3.19, 1.51, 0.02); Si (3.25, 3.14, 0.02); O (3.30, 4.61, 0.03); Si (3.20, 6.20, 0.08); O (3.40, 7.80, -0.01); Si (3.34, 9.36, -0.12); O (1.59, 1.83, -0.07); Si (1.65, 4.87, 0.05); O (1.46, 7.96, 0.03)

Relaxed: Si8O9
Energy released: 39.7 eV, ±2%

Relaxed positions (Å):
O (2.96, 1.62, -0.27); Si (2.38, 2.90, 0.52); O (0.77, 2.88, 0.57); Si (-0.53, 3.88, 0.27); O (-0.61, 7.27, 0.41); Si (-0.70, 8.35, -0.76); O (-1.69, 9.47, -0.87); Si (4.01, 0.40, 0.13); O (4.39, 0.79, 1.70); Si (4.05, 1.94, 2.84); O (2.81, 4.26, -0.28); Si (1.90, 5.57, -0.53); O (2.37, 6.32, -1.90); Si (1.77, 7.62, -2.74); O (3.01, 2.93, 2.01); Si (0.34, 6.01, 0.99); O (0.47, 8.05, -1.82)

Heated to 2200 K, 1.5 ps at each temperature: Si7O8 and SiO (silicon monoxide)